Computed geometry (isolated molecules, Å, at the energy minimum)

29
C9H16O3S
H 1.318 1.841 2.549
O -1.088 -0.088 -1.351
H -3.653 -1.610 1.857
C -1.592 1.176 -0.986
H 1.075 -1.110 -2.158
C 2.212 1.908 1.932
H 2.528 0.922 1.596
S 1.860 2.919 0.486
O 3.089 2.885 -0.343
C 0.716 1.779 -0.232
H 2.828 -1.082 -0.642
H -1.982 1.627 -1.900
H -2.022 -0.834 2.250
H -0.925 3.069 -0.071
C 1.178 -1.844 -1.358
H -0.068 -2.929 -0.001
H -0.385 -0.542 0.548
H 3.014 2.403 2.475
C -0.184 -2.200 -0.805
H -0.773 -2.665 -1.598
O 1.966 -1.315 -0.292
C -2.299 -1.421 0.249
C -2.683 -1.279 1.517
H 1.649 -2.742 -1.765
H -2.434 1.076 -0.292
C -0.954 -1.006 -0.263
H 1.143 0.830 -0.531
H -2.967 -1.863 -0.483
C -0.566 2.094 -0.389
SMILES: C=C[C@@H](CCO)OC/C=C/[S@@](C)=O